Proton affinities (computed, gas phase, 298.15 K, ±0.5 kcal/mol)

CN(C)N1CC(CO)CC1=O:

ion formed	atom	proton affinity (kcal/mol)
C[NH+](C)N1CC(CO)CC1=O	N	227.6
CN(C)N1CC(CO)CC1=[OH+]	O	224.3

CN(C)N1CC(Cl)CC1=O:

ion formed	atom	proton affinity (kcal/mol)
C[NH+](C)N1CC(Cl)CC1=O	N	219.3
CN(C)N1CC(Cl)CC1=[OH+]	O	217.2

CN(C)N1CC(F)CC1=O:

ion formed	atom	proton affinity (kcal/mol)
CN(C)N1CC(F)CC1=[OH+]	O	219.3
C[NH+](C)N1CC(F)CC1=O	N	219.3

CN(C)N1CC(O)CC1=O:

ion formed	atom	proton affinity (kcal/mol)
CN(C)N1CC(O)CC1=[OH+]	O	223.4
C[NH+](C)N1CC(O)CC1=O	N	223.0
CN(C)N1CC([OH2+])CC1=O	O	184.1